## Calculated enthalpies of homolysis (isolated molecules, 298.15 K, some bonds left out, ±0.4 kcal/mol)

### O=[N+]([O-])OCO

bond: radicals formed | enthalpy of homolysis (kcal/mol)
N-O: O=[N+][O-] + [O]CO | 39.6
C-O: [O][N+](=O)[O-] + [CH2]O | 85.7
C-O: [CH2]O[N+](=O)[O-] + hydroxyl radical, [OH] | 100.4
O-H: [O]CO[N+](=O)[O-] + hydrogen atom, [H] | 107.5

### C#C[SiH2]OC

Si-H: C#C[SiH]OC + hydrogen atom, [H] | 92.9
C-O: C#C[SiH2][O] + methyl radical, [CH3] | 94.9
C-H: C#C[SiH2]O[CH2] + hydrogen atom, [H] | 97.2
O-Si: C#C[SiH2] + methoxy radical, C[O] | 113.6
C-Si: [C]#C + CO[SiH2] | 130.5
C-H: [C]#C[SiH2]OC + hydrogen atom, [H] | 131.3

### C=CCO[SiH2]CN

C-O: allyl radical, [CH2]C=C + NC[SiH2][O] | 77.0
C-Si: C=CCO[SiH2] + [CH2]N | 79.9
C-H: C=C[CH]O[SiH2]CN + hydrogen atom, [H] | 80.9
C-N: [CH2][SiH2]OCC=C + amino radical, [NH2] | 80.9
C-H: C=CCO[SiH2][CH]N + hydrogen atom, [H] | 85.7
Si-H: C=CCO[SiH]CN + hydrogen atom, [H] | 94.1
N-H: C=CCO[SiH2]C[NH] + hydrogen atom, [H] | 96.1
C-C: vinyl radical, [CH]=C + [CH2]O[SiH2]CN | 98.0
C-H: C=[C]CO[SiH2]CN + hydrogen atom, [H] | 109.3
C-H: [CH]=CCO[SiH2]CN + hydrogen atom, [H] | 112.1
O-Si: C=CC[O] + NC[SiH2] | 116.6

### C=CCO[SiH3]

C-H: C=C[CH]O[SiH3] + hydrogen atom, [H] | 81.0
C-O: allyl radical, [CH2]C=C + [O][SiH3] | 81.1
Si-H: C=CCO[SiH2] + hydrogen atom, [H] | 92.7
C-C: vinyl radical, [CH]=C + [CH2]O[SiH3] | 97.7
C-H: C=[C]CO[SiH3] + hydrogen atom, [H] | 109.8
C-H: [CH]=CCO[SiH3] + hydrogen atom, [H] | 111.9
O-Si: C=CC[O] + [SiH3] | 112.5

### C=C[SiH2]OC

Si-H: C=C[SiH]OC + hydrogen atom, [H] | 92.5
C-O: C=C[SiH2][O] + methyl radical, [CH3] | 93.7
C-H: [CH2]O[SiH2]C=C + hydrogen atom, [H] | 96.7
C-Si: vinyl radical, [CH]=C + CO[SiH2] | 99.7
C-H: C=[C][SiH2]OC + hydrogen atom, [H] | 102.3
C-H: [CH]=C[SiH2]OC + hydrogen atom, [H] | 107.4
O-Si: C=C[SiH2] + methoxy radical, C[O] | 112.9

### C=C[SiH2]OCCl

C-Cl: [CH2]O[SiH2]C=C + chlorine atom, [Cl] | 82.5
Si-H: C=C[SiH]OCCl + hydrogen atom, [H] | 92.4
C-O: C=C[SiH2][O] + [CH2]Cl | 95.1
C-H: C=C[SiH2]O[CH]Cl + hydrogen atom, [H] | 95.3
C-Si: vinyl radical, [CH]=C + [SiH2]OCCl | 99.7
C-H: C=[C][SiH2]OCCl + hydrogen atom, [H] | 102.7
C-H: [CH]=C[SiH2]OCCl + hydrogen atom, [H] | 108.0
O-Si: C=C[SiH2] + [O]CCl | 112.0

### CC#C[SiH2]OC

C-H: [CH2]C#C[SiH2]OC + hydrogen atom, [H] | 90.7
Si-H: CC#C[SiH]OC + hydrogen atom, [H] | 92.8
C-O: CC#C[SiH2][O] + methyl radical, [CH3] | 94.4
C-H: [CH2]O[SiH2]C#CC + hydrogen atom, [H] | 96.9
O-Si: CC#C[SiH2] + methoxy radical, C[O] | 113.5
C-C: methyl radical, [CH3] + [C]#C[SiH2]OC | 125.0
C-Si: [C]#CC + CO[SiH2] | 131.4

### CC#C[SiH2]OCN

C-N: [CH2]O[SiH2]C#CC + amino radical, [NH2] | 89.2
C-H: [CH2]C#C[SiH2]OCN + hydrogen atom, [H] | 90.7
Si-H: CC#C[SiH]OCN + hydrogen atom, [H] | 92.8
C-H: CC#C[SiH2]O[CH]N + hydrogen atom, [H] | 94.6
C-O: CC#C[SiH2][O] + [CH2]N | 95.2
N-H: CC#C[SiH2]OC[NH] + hydrogen atom, [H] | 102.4
O-Si: CC#C[SiH2] + NC[O] | 113.7
C-C: methyl radical, [CH3] + [C]#C[SiH2]OCN | 125.1
C-Si: [C]#CC + NCO[SiH2] | 131.5